# Calculated geometry (isolated molecules, Å, at the energy minimum)

15
C5H8F2
H 1.2393 -1.2797 -0.5970
H -0.8378 -0.9565 -1.8395
H 0.3249 1.9383 1.0475
H -1.4145 1.4995 -0.5291
F 0.0086 -2.4562 0.4508
C 0.3196 -1.1970 -0.0123
H 1.5376 1.2948 -0.0516
C 0.5519 -0.2015 1.1073
H -1.7415 -0.8103 -0.3318
C -0.5082 0.9440 -0.7548
H -0.1270 1.3211 -1.7011
F -0.5396 -0.2469 1.9671
C 0.5464 1.1198 0.3675
C -0.8012 -0.5703 -0.8245
H 1.4415 -0.3989 1.7015
SMILES: F[C@@H]1CCC[C@@H]1F

16
C6H8BrN
C 1.9503 -0.9551 0.9488
H 0.1824 -1.7391 0.2229
H -1.2703 0.1202 -2.0236
C -1.4561 0.3276 0.1379
H 1.4468 0.7206 -1.0179
H -2.0600 -0.5815 0.0825
H 0.9332 -0.7552 -1.8226
C -0.7250 0.5688 -1.1964
N 2.9923 -1.1386 1.4153
C 0.6414 -0.7527 0.3371
H -0.6685 -0.3947 2.0721
H -2.1095 1.1449 0.4292
C -0.3504 0.0805 1.1505
H -0.6428 1.6337 -1.3986
Br 0.4547 1.7724 1.6961
C 0.6816 -0.0518 -1.0330
SMILES: N#C[C@@H]1CCC[C@@H]1Br